Tautomers, computed (isolated molecules, 298.15 K, from a machine-learned potential, ±0.4 kcal/mol):

tautomer A	tautomer B	ΔH (A to B) (kcal/mol)	ΔG (A to B) (kcal/mol)	B at equilibrium (%)
3-carbamoylpyridine, NC(=O)c1cccnc1	N=C(O)c1cccnc1	11.6	11.9	<1